## Calculated conformers (gas phase, atoms numbered as in the SMILES, hydrogens last, ±0.1 kcal/mol)

### C#CCNS(=O)(=O)CCc1ccccc1

| conformer | shape | relative energy (kcal/mol) |
| --- | --- | --- |
| 1 | C2-C3-N4-S5 87°; C3-N4-S5-O6 44°; N4-S5-C8-C9 -63°; S5-C8-C9-C10 -174°; C8-C9-C10-C11 -87° | 0.00 |
| 2 | C2-C3-N4-S5 -173°; C3-N4-S5-O6 -148°; N4-S5-C8-C9 66°; S5-C8-C9-C10 -178°; C8-C9-C10-C11 86° | 1.40 |
| 3 | C2-C3-N4-S5 164°; C3-N4-S5-O6 139°; N4-S5-C8-C9 -76°; S5-C8-C9-C10 63°; C8-C9-C10-C11 -108° | 1.49 |
| 4 | C2-C3-N4-S5 172°; C3-N4-S5-O6 5°; N4-S5-C8-C9 61°; S5-C8-C9-C10 178°; C8-C9-C10-C11 -89° | 1.50 |
| 5 | C2-C3-N4-S5 -178°; C3-N4-S5-O6 -147°; N4-S5-C8-C9 -178°; S5-C8-C9-C10 -180°; C8-C9-C10-C11 -93° | 1.67 |

### C#CCNS(=O)(=O)CF

| conformer | shape | relative energy (kcal/mol) |
| --- | --- | --- |
| 1 | C2-C3-N4-S5 84°; C3-N4-S5-O6 41°; N4-S5-C8-F9 -58° | 0.00 |
| 2 | C2-C3-N4-S5 -106°; C3-N4-S5-O6 -39°; N4-S5-C8-F9 -61° | 1.50 |
| 3 | C2-C3-N4-S5 176°; C3-N4-S5-O6 13°; N4-S5-C8-F9 59° | 1.58 |
| 4 | C2-C3-N4-S5 -157°; C3-N4-S5-O6 170°; N4-S5-C8-F9 56° | 1.85 |

### C#CCNS(=O)(=O)CN(C)C

| conformer | shape | relative energy (kcal/mol) |
| --- | --- | --- |
| 1 | C2-C3-N4-S5 -109°; C3-N4-S5-O6 -173°; N4-S5-C8-N9 -62°; S5-C8-N9-C10 -89° | 0.00 |
| 2 | C2-C3-N4-S5 87°; C3-N4-S5-O6 172°; N4-S5-C8-N9 175°; S5-C8-N9-C10 -71° | 0.22 |
| 3 | C2-C3-N4-S5 174°; C3-N4-S5-O6 -178°; N4-S5-C8-N9 55°; S5-C8-N9-C10 87° | 0.43 |
| 4 | C2-C3-N4-S5 -176°; C3-N4-S5-O6 -14°; N4-S5-C8-N9 -173°; S5-C8-N9-C10 72° | 1.10 |